## Conformers (calculated, isolated molecules, atoms numbered as in the SMILES, hydrogens last, from a machine-learned potential, ±0.1 kcal/mol)

### C=C(CO/C=C/[C@H]1CO1)C(C)=O

conformer,shape,ΔE (kcal/mol)
1,C1-C2-C3-O4 4°; C2-C3-O4-C5 82°; C3-O4-C5-C6 -5°; C5-C6-C7-C8 -72°; C1-C2-C10-C11 0°,0.00
2,C1-C2-C3-O4 -1°; C2-C3-O4-C5 179°; C3-O4-C5-C6 0°; C5-C6-C7-C8 36°; C1-C2-C10-C11 0°,0.10
3,C1-C2-C3-O4 -2°; C2-C3-O4-C5 -82°; C3-O4-C5-C6 170°; C5-C6-C7-C8 -70°; C1-C2-C10-C11 1°,0.68
4,C1-C2-C3-O4 0°; C2-C3-O4-C5 178°; C3-O4-C5-C6 170°; C5-C6-C7-C8 -72°; C1-C2-C10-C11 0°,1.05
5,C1-C2-C3-O4 1°; C2-C3-O4-C5 -172°; C3-O4-C5-C6 -173°; C5-C6-C7-C8 -74°; C1-C2-C10-C11 0°,1.11

### C=C(CO/C=C/[C@H]1CO1)C1CC1

conformer,shape,ΔE (kcal/mol)
1,C1-C2-C3-O4 -124°; C2-C3-O4-C5 -176°; C3-O4-C5-C6 -1°; C5-C6-C7-C8 -73°; C1-C2-C10-C11 -22°,0.00
2,C1-C2-C3-O4 123°; C2-C3-O4-C5 176°; C3-O4-C5-C6 1°; C5-C6-C7-C8 -74°; C1-C2-C10-C11 89°,0.01
3,C1-C2-C3-O4 1°; C2-C3-O4-C5 -180°; C3-O4-C5-C6 0°; C5-C6-C7-C8 -73°; C1-C2-C10-C11 95°,0.07
4,C1-C2-C3-O4 141°; C2-C3-O4-C5 -73°; C3-O4-C5-C6 1°; C5-C6-C7-C8 -74°; C1-C2-C10-C11 90°,0.46
5,C1-C2-C3-O4 -122°; C2-C3-O4-C5 70°; C3-O4-C5-C6 -166°; C5-C6-C7-C8 -71°; C1-C2-C10-C11 19°,1.02

### C=C(CO/C=C\[C@H]1CO1)N(C)C

conformer,shape,ΔE (kcal/mol)
1,C1-C2-C3-O4 109°; C2-C3-O4-C5 -65°; C3-O4-C5-C6 158°; C5-C6-C7-C8 155°; C1-C2-N10-C11 -7°,0.00
2,C1-C2-C3-O4 -108°; C2-C3-O4-C5 68°; C3-O4-C5-C6 171°; C5-C6-C7-C8 151°; C1-C2-N10-C11 147°,0.40
3,C1-C2-C3-O4 -102°; C2-C3-O4-C5 -174°; C3-O4-C5-C6 164°; C5-C6-C7-C8 153°; C1-C2-N10-C11 6°,1.04
4,C1-C2-C3-O4 102°; C2-C3-O4-C5 180°; C3-O4-C5-C6 -171°; C5-C6-C7-C8 152°; C1-C2-N10-C11 -143°,1.38
5,C1-C2-C3-O4 -108°; C2-C3-O4-C5 67°; C3-O4-C5-C6 178°; C5-C6-C7-C8 45°; C1-C2-N10-C11 7°,2.12

### C=C(CO/C=C/[C@H]1CO1)P(C)C

conformer,shape,ΔE (kcal/mol)
1,C1-C2-C3-O4 -16°; C2-C3-O4-C5 -78°; C3-O4-C5-C6 4°; C5-C6-C7-C8 -73°; C1-C2-P10-C11 -123°,0.00
2,C1-C2-C3-O4 -10°; C2-C3-O4-C5 -79°; C3-O4-C5-C6 4°; C5-C6-C7-C8 -73°; C1-C2-P10-C11 118°,0.31
3,C1-C2-C3-O4 -123°; C2-C3-O4-C5 73°; C3-O4-C5-C6 -175°; C5-C6-C7-C8 -72°; C1-C2-P10-C11 -153°,0.47
4,C1-C2-C3-O4 -102°; C2-C3-O4-C5 -176°; C3-O4-C5-C6 -1°; C5-C6-C7-C8 -73°; C1-C2-P10-C11 -112°,0.56

### C=C(CO/C=C\[C@H]1CO1)P(C)C

conformer,shape,ΔE (kcal/mol)
1,C1-C2-C3-O4 122°; C2-C3-O4-C5 -72°; C3-O4-C5-C6 168°; C5-C6-C7-C8 154°; C1-C2-P10-C11 -104°,0.00
2,C1-C2-C3-O4 -122°; C2-C3-O4-C5 73°; C3-O4-C5-C6 -172°; C5-C6-C7-C8 149°; C1-C2-P10-C11 106°,0.20
3,C1-C2-C3-O4 -9°; C2-C3-O4-C5 -75°; C3-O4-C5-C6 170°; C5-C6-C7-C8 151°; C1-C2-P10-C11 -19°,0.39
4,C1-C2-C3-O4 -8°; C2-C3-O4-C5 -76°; C3-O4-C5-C6 166°; C5-C6-C7-C8 154°; C1-C2-P10-C11 -140°,0.73
5,C1-C2-C3-O4 -124°; C2-C3-O4-C5 -165°; C3-O4-C5-C6 -167°; C5-C6-C7-C8 155°; C1-C2-P10-C11 109°,1.06

### C=C(CO/C=C/[C@H]1CO1)SC

conformer,shape,ΔE (kcal/mol)
1,C1-C2-C3-O4 -124°; C2-C3-O4-C5 -178°; C3-O4-C5-C6 -1°; C5-C6-C7-C8 -75°; C1-C2-S10-C11 -150°,0.00
2,C1-C2-C3-O4 9°; C2-C3-O4-C5 -178°; C3-O4-C5-C6 0°; C5-C6-C7-C8 -73°; C1-C2-S10-C11 -116°,0.02
3,C1-C2-C3-O4 -8°; C2-C3-O4-C5 -180°; C3-O4-C5-C6 0°; C5-C6-C7-C8 -73°; C1-C2-S10-C11 113°,0.06
4,C1-C2-C3-O4 -9°; C2-C3-O4-C5 -80°; C3-O4-C5-C6 5°; C5-C6-C7-C8 -72°; C1-C2-S10-C11 -137°,0.12
5,C1-C2-C3-O4 -10°; C2-C3-O4-C5 -81°; C3-O4-C5-C6 4°; C5-C6-C7-C8 -73°; C1-C2-S10-C11 120°,0.29